**Reaction energies (computed, gas phase, 298.15 K, from a machine-learned potential, ±0.7 kcal/mol)**

reaction: type, reaction enthalpy (kcal/mol)
- CC(C)(C)C(O)C(=O)OCO + C (methane) ⇌ CC (ethane) + CC(C)C(O)C(=O)OCO: exchange of groups with methane, 3.7
- CC(C)(C)C(O)C(=O)OCO ⇌ CC(C)(C)C(O)C(=O)OC=O + [H][H] (hydrogen): loss of hydrogen from the alcohol, 15.8
- CC(C)(C)C(O)C(=O)OCO + O (water) ⇌ CC(C)(C)C(O)C(=O)O + OCO: hydrolysis of the C(=O)-O bond, 3.8
- CC(C)(C)C(O)C(=O)OCO + ClCl (chlorine) ⇌ CC(C)(C)C(O)C(=O)OC(O)Cl + Cl (hydrogen chloride): chlorination of a saturated carbon, -29.1